Conformers (computed, gas phase, atoms numbered as in the SMILES, hydrogens last, machine-learned potential, ±0.4 kJ/mol)

C[C@H](CC(=O)O)OC(=O)CS(C)(=O)=O:

{"conformer": "1", "shape": "C1-C2-C3-C4 -167°; C2-C3-C4-O5 130°; C3-C4-O6-H21 165°; C1-C2-O7-C8 -98°; C2-O7-C8-O9 9°; hydrogen bond O6-H···O13 2.29 Å", "delta_e_kj_per_mol": 0.00}
{"conformer": "2", "shape": "C1-C2-C3-C4 175°; C2-C3-C4-O5 -16°; C3-C4-O6-H21 178°; C1-C2-O7-C8 -85°; C2-O7-C8-O9 -1°", "delta_e_kj_per_mol": 0.05}
{"conformer": "3", "shape": "C1-C2-C3-C4 71°; C2-C3-C4-O5 10°; C3-C4-O6-H21 -178°; C1-C2-O7-C8 -85°; C2-O7-C8-O9 4°", "delta_e_kj_per_mol": 3.27}
{"conformer": "4", "shape": "C1-C2-C3-C4 173°; C2-C3-C4-O5 -18°; C3-C4-O6-H21 -177°; C1-C2-O7-C8 66°; C2-O7-C8-O9 -8°", "delta_e_kj_per_mol": 5.16}
{"conformer": "5", "shape": "C1-C2-C3-C4 -73°; C2-C3-C4-O5 -89°; C3-C4-O6-H21 -178°; C1-C2-O7-C8 -164°; C2-O7-C8-O9 3°", "delta_e_kj_per_mol": 6.58}

CP(C)N1C[C@H](CCCc2cnno2)[C@H]2NCS[C@]2(N)C1:

{"conformer": "1", "shape": "C1-P2-N4-C5 101°; C5-C6-C7-C8 63°; C6-C7-C8-C9 54°; C7-C8-C9-C10 53°; C8-C9-C10-C11 -113°; P2 on N4 equatorial; C7 on C6 equatorial; N16 on C15 equatorial; S18 on C19 equatorial; N20 on C19 axial", "delta_e_kj_per_mol": 0.00}
{"conformer": "2", "shape": "C1-P2-N4-C5 106°; C5-C6-C7-C8 153°; C6-C7-C8-C9 -83°; C7-C8-C9-C10 62°; C8-C9-C10-C11 -112°; P2 on N4 equatorial; C7 on C6 equatorial; N16 on C15 equatorial; S18 on C19 equatorial; N20 on C19 axial", "delta_e_kj_per_mol": 4.15}
{"conformer": "3", "shape": "C1-P2-N4-C5 101°; C5-C6-C7-C8 160°; C6-C7-C8-C9 180°; C7-C8-C9-C10 62°; C8-C9-C10-C11 89°; P2 on N4 equatorial; C7 on C6 equatorial; N16 on C15 equatorial; S18 on C19 equatorial; N20 on C19 axial", "delta_e_kj_per_mol": 4.68}
{"conformer": "4", "shape": "C1-P2-N4-C5 -61°; C5-C6-C7-C8 -72°; C6-C7-C8-C9 177°; C7-C8-C9-C10 63°; C8-C9-C10-C11 -113°; P2 on N4 equatorial; C7 on C6 equatorial; N16 on C15 equatorial; S18 on C19 equatorial; N20 on C19 axial", "delta_e_kj_per_mol": 6.33}
{"conformer": "5", "shape": "C1-P2-N4-C5 -169°; C5-C6-C7-C8 59°; C6-C7-C8-C9 57°; C7-C8-C9-C10 176°; C8-C9-C10-C11 0°; P2 on N4 equatorial; C7 on C6 equatorial; N16 on C15 equatorial; S18 on C19 equatorial; N20 on C19 axial", "delta_e_kj_per_mol": 17.80}

CP(C)N1C[C@H](CCCc2cnno2)[C@H]2NCS[C@@]2(N)C1:

{"conformer": "1", "shape": "C1-P2-N4-C5 -42°; C5-C6-C7-C8 150°; C6-C7-C8-C9 -64°; C7-C8-C9-C10 -57°; C8-C9-C10-C11 -90°; P2 on N4 axial; C7 on C6 equatorial; N16 on C15 equatorial; S18 on C19 axial; N20 on C19 equatorial", "delta_e_kj_per_mol": 0.00}
{"conformer": "2", "shape": "C1-P2-N4-C5 -40°; C5-C6-C7-C8 147°; C6-C7-C8-C9 170°; C7-C8-C9-C10 -72°; C8-C9-C10-C11 -15°; P2 on N4 axial; C7 on C6 equatorial; N16 on C15 equatorial; S18 on C19 axial; N20 on C19 equatorial", "delta_e_kj_per_mol": 0.03}
{"conformer": "3", "shape": "C1-P2-N4-C5 -40°; C5-C6-C7-C8 156°; C6-C7-C8-C9 -179°; C7-C8-C9-C10 180°; C8-C9-C10-C11 115°; P2 on N4 axial; C7 on C6 equatorial; N16 on C15 equatorial; S18 on C19 axial; N20 on C19 equatorial", "delta_e_kj_per_mol": 4.30}
{"conformer": "4", "shape": "C1-P2-N4-C5 112°; C5-C6-C7-C8 59°; C6-C7-C8-C9 53°; C7-C8-C9-C10 53°; C8-C9-C10-C11 -128°; P2 on N4 equatorial; C7 on C6 equatorial; N16 on C15 equatorial; S18 on C19 axial; N20 on C19 equatorial", "delta_e_kj_per_mol": 4.69}
{"conformer": "5", "shape": "C1-P2-N4-C5 111°; C5-C6-C7-C8 73°; C6-C7-C8-C9 180°; C7-C8-C9-C10 -177°; C8-C9-C10-C11 -113°; P2 on N4 equatorial; C7 on C6 equatorial; N16 on C15 equatorial; S18 on C19 axial; N20 on C19 equatorial", "delta_e_kj_per_mol": 13.43}

CP(C)N1C[C@H](CCCc2cnno2)[C@@H]2NCS[C@@]2(N)C1:

{"conformer": "1", "shape": "C1-P2-N4-C5 -102°; C5-C6-C7-C8 -15°; C6-C7-C8-C9 175°; C7-C8-C9-C10 71°; C8-C9-C10-C11 4°; P2 on N4 equatorial; C7 on C6 axial; N16 on C15 equatorial; S18 on C19 equatorial; N20 on C19 axial", "delta_e_kj_per_mol": 0.00}
{"conformer": "2", "shape": "C1-P2-N4-C5 -100°; C5-C6-C7-C8 -48°; C6-C7-C8-C9 154°; C7-C8-C9-C10 -72°; C8-C9-C10-C11 -35°; P2 on N4 equatorial; C7 on C6 axial; N16 on C15 equatorial; S18 on C19 equatorial; N20 on C19 axial", "delta_e_kj_per_mol": 3.24}
{"conformer": "3", "shape": "C1-P2-N4-C5 -101°; C5-C6-C7-C8 -46°; C6-C7-C8-C9 164°; C7-C8-C9-C10 -65°; C8-C9-C10-C11 123°; P2 on N4 equatorial; C7 on C6 axial; N16 on C15 equatorial; S18 on C19 equatorial; N20 on C19 axial", "delta_e_kj_per_mol": 4.70}
{"conformer": "4", "shape": "C1-P2-N4-C5 62°; C5-C6-C7-C8 -176°; C6-C7-C8-C9 -165°; C7-C8-C9-C10 -180°; C8-C9-C10-C11 -5°; P2 on N4 equatorial; C7 on C6 axial; N16 on C15 equatorial; S18 on C19 equatorial; N20 on C19 axial", "delta_e_kj_per_mol": 8.95}
{"conformer": "5", "shape": "C1-P2-N4-C5 43°; C5-C6-C7-C8 61°; C6-C7-C8-C9 -176°; C7-C8-C9-C10 61°; C8-C9-C10-C11 -124°", "delta_e_kj_per_mol": 12.36}

CC(C)c1cccc(NC(=O)C[N+](=O)[O-])c1:

{"conformer": "1", "shape": "C1-C2-C4-C5 -116°; C7-C8-N9-C10 -180°; C8-N9-C10-O11 1°; N9-C10-C12-N13 37°; C10-C12-N13-O14 114°; hydrogen bond N9-H···O15 2.01 Å", "delta_e_kj_per_mol": 0.00}
{"conformer": "2", "shape": "C1-C2-C4-C5 -64°; C7-C8-N9-C10 180°; C8-N9-C10-O11 -2°; N9-C10-C12-N13 -37°; C10-C12-N13-O14 -114°; hydrogen bond N9-H···O15 2.01 Å", "delta_e_kj_per_mol": 1.10}
{"conformer": "3", "shape": "C1-C2-C4-C5 61°; C7-C8-N9-C10 2°; C8-N9-C10-O11 -2°; N9-C10-C12-N13 -37°; C10-C12-N13-O14 -115°; hydrogen bond N9-H···O15 2.00 Å", "delta_e_kj_per_mol": 1.15}
{"conformer": "4", "shape": "C1-C2-C4-C5 114°; C7-C8-N9-C10 2°; C8-N9-C10-O11 -2°; N9-C10-C12-N13 -38°; C10-C12-N13-O14 -115°; hydrogen bond N9-H···O15 2.00 Å", "delta_e_kj_per_mol": 1.26}

NS(=O)(=O)[C@H]1C[C@H]1C(=O)OCC(F)(F)F:

{"conformer": "1", "shape": "H16-N1-S2-O3 173°; N1-S2-C5-C6 -143°; C6-C7-C8-O9 144°; C7-C8-O10-C11 174°; C8-O10-C11-C12 175°; hydrogen bond N1-H···O9 2.17 Å", "delta_e_kj_per_mol": 0.00}
{"conformer": "2", "shape": "H16-N1-S2-O3 100°; N1-S2-C5-C6 -147°; C6-C7-C8-O9 143°; C7-C8-O10-C11 174°; C8-O10-C11-C12 175°; hydrogen bond N1-H···O9 2.27 Å", "delta_e_kj_per_mol": 1.37}
{"conformer": "3", "shape": "H16-N1-S2-O3 -23°; N1-S2-C5-C6 -156°; C6-C7-C8-O9 -42°; C7-C8-O10-C11 -177°; C8-O10-C11-C12 177°", "delta_e_kj_per_mol": 1.68}
{"conformer": "4", "shape": "H16-N1-S2-O3 -172°; N1-S2-C5-C6 -4°; C6-C7-C8-O9 14°; C7-C8-O10-C11 -178°; C8-O10-C11-C12 -103°; hydrogen bond N1-H···O9 2.06 Å", "delta_e_kj_per_mol": 3.25}
{"conformer": "5", "shape": "H16-N1-S2-O3 -58°; N1-S2-C5-C6 -150°; C6-C7-C8-O9 -45°; C7-C8-O10-C11 -180°; C8-O10-C11-C12 -117°", "delta_e_kj_per_mol": 8.69}